# Deprotonation enthalpies of C=CCC(O)C(O)C#CC (calculated, isolated molecules, 298.15 K, from a machine-learned potential, ±2 kJ/mol)

| ion formed | atom | deprotonation enthalpy (kJ/mol) |
| --- | --- | --- |
| C=CCC(O)C([O-])C#CC | O | 1491.3 |
| C=CCC([O-])C(O)C#CC | O | 1495.2 |